# Deprotonation enthalpies (computed, isolated molecules, 298.15 K, machine-learned potential, ±0.5 kcal/mol)

## COCC1CN1S

ion formed,atom,deprotonation enthalpy (kcal/mol)
COCC1CN1[S-],S,345.6

## COC(=O)CNC(=O)OCS

ion formed,atom,deprotonation enthalpy (kcal/mol)
COC(=O)CNC(=O)OC[S-],S,346.9
COC(=O)C[N-]C(=O)OCS,N,350.7
COC(=O)[CH-]NC(=O)OCS,C,358.1

## CCC=NCC(=O)O

ion formed,atom,deprotonation enthalpy (kcal/mol)
CCC=NCC(=O)[O-],O,342.3
CCC=N[CH-]C(=O)O,C,352.2